Calculated bond lengths and angles (gas phase, atoms numbered as in the SMILES, hydrogens last)

CO[C@@]1(CO)[C@H](Br)[C@@H]([C@](C)(CNN)CSC2CC2)[C@H]1CO

bond	length (Å)
C1-O2	1.424
O2-C3	1.424
C3-C4	1.517
C4-O5	1.414
C3-C6	1.534
C6-Br7	1.952
C6-C8	1.534
C8-C9	1.533
C9-C10	1.531
C9-C11	1.533
C11-N12	1.458
N12-N13	1.429
C9-C14	1.538
C14-S15	1.817
S15-C16	1.770
C16-C17	1.505
C17-C18	1.502
C8-C19	1.567
C19-C20	1.521
C20-O21	1.418
C19-C3	1.554
C18-C16	1.502

angle	value (degrees)
C1-O2-C3	113.9
O2-C3-C4	109.5
O2-C3-C6	116.7
O2-C3-C19	113.2
C4-C3-C6	116.1
C4-C3-C19	112.0
C6-C3-C19	88.0
C3-C4-O5	110.3
C3-C6-Br7	118.4
C3-C6-C8	89.4
Br7-C6-C8	118.4
C6-C8-C9	123.0
C6-C8-C19	87.6
C9-C8-C19	125.4

CO[C@@]1(CO)C[C@@H](/C=C/c2nnccc2[N+](=O)[O-])SCS1

bond	length (Å)
C1-O2	1.419
O2-C3	1.415
C3-C4	1.523
C4-O5	1.414
C3-C6	1.526
C6-C7	1.524
C7-C8	1.497
C8=C9	1.338
C9-C10	1.466
C10:N11	1.347
N11:N12	1.319
N12:C13	1.334
C13:C14	1.387
C14:C15	1.374
C15-N16	1.468
N16=O17	1.221
N16-O18	1.222
C7-S19	1.841
S19-C20	1.796
C20-S21	1.809
S21-C3	1.840
C15:C10	1.400

angle	value (degrees)
C1-O2-C3	116.7
O2-C3-C4	103.6
O2-C3-C6	111.3
O2-C3-S21	108.6
C4-C3-C6	113.0
C4-C3-S21	108.2
C6-C3-S21	111.7
C3-C4-O5	111.4
C3-C6-C7	115.9
C6-C7-C8	113.8
C6-C7-S19	113.3
C8-C7-S19	107.9
C7-C8-C9	125.4
C8-C9-C10	122.0